Proton affinities of CN(C)C1CCNCC1 (computed, gas phase, 298.15 K, ±2 kJ/mol)

ion formed: atom | proton affinity (kJ/mol)
CN(C)C1CC[NH2+]CC1: N | 973